# Computed heats of reaction (isolated molecules, 298.15 K, machine-learned potential, ±0.03 eV)

{"reaction": "Nc1nc(F)ncc1Cl + Cl (hydrogen chloride) = Nc1ccnc(F)n1 + ClCl (chlorine)", "type": "reverse of the chlorination of the aromatic ring", "heat_of_reaction_ev": 1.218, "delta_g_ev": 1.209}
{"reaction": "Nc1cc([N+](=O)[O-])nc(F)n1 + O (water) = Nc1ccnc(F)n1 + O[N+](=O)[O-] (nitric acid)", "type": "reverse of the nitration of the aromatic ring with nitric acid", "heat_of_reaction_ev": 1.138, "delta_g_ev": 1.099}
{"reaction": "Nc1nc(Br)cc([N+](=O)[O-])n1 + O (water) = Nc1nccc(Br)n1 + O[N+](=O)[O-] (nitric acid)", "type": "reverse of the nitration of the aromatic ring with nitric acid", "heat_of_reaction_ev": 1.143, "delta_g_ev": 1.095}
{"reaction": "Nc1nccc(Cl)n1 + Br (hydrogen bromide) = Nc1nccc(Br)n1 + Cl (hydrogen chloride)", "type": "reverse of the exchange of bromine for chlorine", "heat_of_reaction_ev": -0.019, "delta_g_ev": -0.019}
{"reaction": "Nc1nc(Cl)cc([N+](=O)[O-])n1 + O (water) = Nc1nccc(Cl)n1 + O[N+](=O)[O-] (nitric acid)", "type": "reverse of the nitration of the aromatic ring with nitric acid", "heat_of_reaction_ev": 1.144, "delta_g_ev": 1.099}
{"reaction": "Nc1ncc(Cl)c(Cl)n1 + Cl (hydrogen chloride) = Nc1nccc(Cl)n1 + ClCl (chlorine)", "type": "reverse of the chlorination of the aromatic ring", "heat_of_reaction_ev": 1.099, "delta_g_ev": 1.079}